# Calculated deprotonation enthalpies (isolated molecules, 298.15 K, ±2 kJ/mol)

## CC(C)CC=NCC=O

ion formed,atom,deprotonation enthalpy (kJ/mol)
CC(C)CC=N[CH-]C=O,C,1462.4

## Sc1cccnc1C1CC1

ion formed,atom,deprotonation enthalpy (kJ/mol)
[S-]c1cccnc1C1CC1,S,1397.2